Conformers of C(=N/[C@H]1CC[C@H]2CNC[C@@H]2SC1)/c1ccncc1, computed (isolated molecules, atoms numbered as in the SMILES, hydrogens last, from a machine-learned potential, ±0.4 kJ/mol)

conformer	shape	ΔE (kJ/mol)
1	C1-N2-C3-C4 109°; N2-C1-C13-C14 -50°	0.00
2	C1-N2-C3-C4 114°; N2-C1-C13-C14 -49°	0.79
3	C1-N2-C3-C4 127°; N2-C1-C13-C14 -139°	2.13
4	C1-N2-C3-C4 134°; N2-C1-C13-C14 112°	3.00